Heats of reaction (computed, isolated molecules, 298.15 K, ±3 kJ/mol)

reaction,heat of reaction (kJ/mol),Gibbs energy of reaction (kJ/mol)
CS(=O)(=O)CC(=O)N=CC1CC1 + ClCl (chlorine) -> O=C(CS(=O)(=O)CCl)N=CC1CC1 + Cl (hydrogen chloride),-95.3,-91.7
CS(=O)(=O)CC(=O)N=CF + [H][H] (hydrogen) -> CS(=O)(=O)CC(=O)NCF,-138.0,-101.0
CS(=O)CC(=O)N=CC(F)(F)F + C (methane) -> C=NC(=O)CS(C)=O + CC(F)(F)F,-12.4,-18.8
CSC=NC(=O)CC(F)(F)F + C (methane) -> CC(F)(F)F + CSC=NC(C)=O,-11.3,-19.9
CSC=NC(C)=O + ClCl (chlorine) -> CSC=NC(=O)CCl + Cl (hydrogen chloride),-101.1,-98.5
CSCC(=O)N=COc1ccccc1 + OO (hydrogen peroxide) -> CS(=O)CC(=O)N=COc1ccccc1 + O (water),-210.8,-203.1
C[Si](C)(C)C=NC(=O)CC#N + C (methane) -> CC#N (acetonitrile) + CC(=O)N=C[Si](C)(C)C,-4.4,-14.9
C[Si](C)(C)C=NC(=O)CC1CCC1 + C (methane) -> CCC1CCC1 (ethylcyclobutane) + C[Si](C)(C)C=NC=O,45.4,30.7